# Isomers (computed, isolated molecules, 298.15 K)

## C17H22N2O3 (±0.04 eV)

isomer: ΔH relative to the lowest isomer listed (eV)
- CC(=O)[C@@H](COc1ccccc1)[C@H](C)c1[nH]ncc1CCO: 0.000
- C#C[C@@H]1CCC[C@@H]2CC[C@@H](N[C@]3(C=O)[C@H](C=O)[C@H]3/C=N/O)[C@@H]21: 3.893

## C14H27N3O3S3 (±0.014 eV)

- CN(C)[C@@H]1O[C@@]2(S(=O)(=O)C3CCCCC3)[C@H](CCS[C@H]2NN)S1: 0.000
- CN(C)[C@@H]1O[C@@]2(S(=O)(=O)C3CCCCC3)[C@H](NN)SCC[C@H]2S1: 0.063
- CN(C)[C@@H]1O[C@@]2(S(=O)(=O)C3CCCCC3)[C@H](CCS[C@@H]2NN)S1: 0.081
- CN(C)[C@@H]1O[C@@]2(S(=O)(=O)C3CCCCC3)[C@@H](CCS[C@@H]2NN)S1: 0.209

## C11H14O (±0.01 eV)

- CC[C@@H](c1ccccc1)[C@@H]1CO1: 0.000
- CC[C@@H](c1ccccc1)[C@H]1CO1: 0.002